A molecule relaxed and distorted: computed positions (Å); atoms in the order of the SMILES, hydrogens last

## C=CCOC(=O)CCC#N

Relaxed:
atom	x (Å)	y (Å)	z (Å)
C1	0.050	3.644	0.999
C2	-0.223	2.346	1.108
C3	-1.232	1.663	0.248
O4	-0.616	0.668	-0.604
C5	-0.327	-0.495	-0.010
O6	-0.541	-0.739	1.150
C7	0.300	-1.456	-0.986
C8	0.675	-2.760	-0.293
C9	1.294	-3.698	-1.229
N10	1.780	-4.423	-1.986
H11	0.768	4.125	1.646
H12	-0.447	4.262	0.263
H13	0.276	1.733	1.848
H14	-1.995	1.171	0.848
H15	-1.695	2.363	-0.442
H16	-0.403	-1.631	-1.799
H17	1.174	-0.979	-1.430
H18	1.369	-2.569	0.525
H19	-0.206	-3.225	0.144

9.026 eV higher:
atom	x (Å)	y (Å)	z (Å)
C1	0.134	3.671	1.128
C2	-0.405	2.142	1.023
C3	-1.134	1.631	0.346
O4	-0.633	0.707	-0.582
C5	-0.232	-0.570	0.035
O6	-0.535	-0.901	1.109
C7	0.394	-1.573	-0.984
C8	0.555	-2.732	-0.295
C9	1.347	-3.891	-1.085
N10	1.924	-4.258	-1.954
H11	0.720	4.077	1.767
H12	-0.506	4.118	0.268
H13	0.197	1.774	1.828
H14	-1.932	1.112	0.963
H15	-1.737	2.402	-0.304
H16	-0.355	-1.733	-1.823
H17	1.104	-1.021	-1.521
H18	1.356	-2.498	0.479
H19	-0.297	-3.258	-0.122